# Vibrations (calculated, gas phase, harmonic)

## FC(F)(F)c1ccc(/C(=C\[C@H]2CO2)C2CC2)cc1, C14H13F3O

Harmonic vibrations (cm^-1): 7, 25, 34, 51, 55, 100, 121, 136, 148, 219, 232, 256, 297, 338, 391, 402, 412, 431, 453, 504, 542, 584, 599, 622, 633, 662, 734, 763, 789, 804, 814, 833, 853, 861, 872, 882, 912, 945, 970, 980, 996, 1026, 1039, 1054, 1085, 1090, 1101, 1121, 1129, 1136, 1156, 1169, 1177, 1195, 1202, 1206, 1207, 1224, 1253, 1285, 1313, 1341, 1343, 1358, 1418, 1434, 1441, 1472, 1515, 1528, 1557, 1618, 1666, 1706, 3107, 3145, 3146, 3154, 3163, 3170, 3187, 3188, 3203, 3210, 3211, 3234, 3247
Zero-point energy: 6.521 eV
Entropy at 298.15 K (vibrations below 60 cm^-1 counted as 60): 545.7 J/(mol K)
Rotational constants (GHz): 0.667, 0.211, 0.176

## FC(F)/C(=C/Cc1ccccc1)C1CC1, C13H14F2

Harmonic vibrations (cm^-1): 22, 37, 39, 65, 94, 159, 174, 180, 251, 270, 300, 340, 355, 412, 456, 490, 575, 587, 627, 635, 694, 710, 738, 748, 804, 811, 836, 862, 900, 923, 933, 963, 978, 991, 1007, 1018, 1050, 1057, 1064, 1078, 1092, 1102, 1117, 1133, 1155, 1173, 1198, 1201, 1208, 1217, 1229, 1267, 1302, 1339, 1352, 1370, 1375, 1418, 1451, 1477, 1483, 1489, 1519, 1532, 1632, 1653, 1721, 3042, 3094, 3100, 3133, 3145, 3154, 3160, 3169, 3174, 3187, 3196, 3208, 3233, 3253
Zero-point energy: 6.490 eV
Entropy at 298.15 K (vibrations below 60 cm^-1 counted as 60): 493.5 J/(mol K)
Rotational constants (GHz): 1.221, 0.287, 0.282

## FC(F)/C(=C\Cc1ccccc1)C1CC1, C13H14F2

Harmonic vibrations (cm^-1): 23, 25, 34, 46, 67, 147, 162, 181, 233, 299, 319, 347, 371, 410, 464, 500, 552, 584, 628, 639, 672, 711, 739, 761, 801, 813, 842, 860, 898, 924, 942, 946, 964, 989, 1006, 1018, 1050, 1053, 1058, 1076, 1085, 1098, 1119, 1137, 1149, 1173, 1188, 1201, 1204, 1225, 1226, 1265, 1310, 1338, 1360, 1367, 1376, 1418, 1440, 1474, 1486, 1495, 1517, 1533, 1634, 1652, 1724, 3052, 3099, 3138, 3150, 3154, 3157, 3168, 3171, 3172, 3186, 3196, 3208, 3236, 3250
Zero-point energy: 6.490 eV
Entropy at 298.15 K (vibrations below 60 cm^-1 counted as 60): 497.3 J/(mol K)
Rotational constants (GHz): 1.040, 0.315, 0.299

## FC(F)/C(=C\c1cccs1)C1CC1, C10H10F2S

Harmonic vibrations (cm^-1): 39, 54, 73, 80, 113, 171, 181, 215, 283, 336, 373, 440, 499, 525, 585, 610, 623, 687, 715, 753, 762, 806, 809, 842, 859, 871, 899, 925, 934, 963, 1051, 1062, 1076, 1085, 1095, 1102, 1134, 1137, 1156, 1203, 1213, 1256, 1279, 1344, 1391, 1394, 1417, 1440, 1474, 1474, 1516, 1565, 1695, 3124, 3152, 3156, 3164, 3176, 3215, 3229, 3238, 3251, 3256
Zero-point energy: 4.807 eV
Entropy at 298.15 K (vibrations below 60 cm^-1 counted as 60): 464.7 J/(mol K)
Rotational constants (GHz): 1.229, 0.418, 0.352